Geometry and vibrations, calculated (isolated molecules, Å, at the energy minimum):

CCO[C@@H]1[C@@H](Br)[C@H]1C(=O)Nc1cncc(SC)c1O, C12H15BrN2O3S:

34
CCO[C@@H]1[C@@H](Br)[C@H]1C(=O)Nc1cncc(SC)c1O
C 1.06 3.99 -4.49
C -0.03 -3.58 2.96
C -0.79 -0.16 0.74
O -1.18 -3.62 2.12
H -0.44 -5.52 3.77
H -0.26 -3.02 3.87
H 0.78 -3.05 2.44
C -0.03 2.78 0.36
N -0.04 0.37 -0.28
C -0.98 -1.63 0.63
C -2.38 -2.22 0.55
O 1.39 0.96 -2.42
H 1.97 1.33 -3.12
C 0.31 1.71 -0.47
O -1.26 0.50 1.65
S 2.40 3.65 -3.32
H 1.25 -5.00 3.92
H 0.49 4.85 -4.16
Br -3.92 -1.11 0.44
C -1.62 -2.35 1.80
H -1.89 -1.69 2.62
N 0.35 4.04 0.13
H 1.53 4.20 -5.45
C 0.37 -5.00 3.27
C 1.07 1.99 -1.61
H 0.41 3.13 -4.59
C 1.45 3.30 -1.87
H 0.28 -0.26 -1.00
H 1.37 5.31 -1.13
H -2.48 -3.10 -0.06
H -0.62 2.59 1.25
C 1.07 4.29 -0.96
H 0.61 -5.54 2.36
H -0.25 -2.18 0.05

Vibrational wavenumbers, cm⁻¹: 9, 24, 38, 51, 57, 71, 78, 98, 107, 112, 162, 180, 191, 201, 228, 252, 260, 263, 302, 326, 354, 368, 385, 407, 506, 539, 542, 566, 571, 600, 615, 641, 668, 719, 732, 770, 822, 830, 855, 885, 900, 917, 921, 965, 970, 978, 981, 997, 1056, 1071, 1093, 1104, 1154, 1159, 1179, 1190, 1201, 1207, 1219, 1241, 1266, 1279, 1308, 1338, 1353, 1359, 1369, 1400, 1427, 1452, 1474, 1481, 1490, 1493, 1493, 1509, 1533, 1568, 1616, 1656, 1752, 3004, 3042, 3052, 3052, 3133, 3138, 3138, 3150, 3155, 3165, 3174, 3211, 3248, 3623, 3630
Zero-point energy: 690 kJ/mol
Entropy at 298.15 K (vibrations below 60 cm^-1 counted as 60): 627.7 J/(mol K)
Rotational constants (GHz): 0.431, 0.112, 0.101

CCO[C@@H]1[C@H](Br)[C@H]1C(=O)Nc1cncc(SC)c1O, C12H15BrN2O3S:

34
CCO[C@@H]1[C@H](Br)[C@H]1C(=O)Nc1cncc(SC)c1O
H -2.46 -4.70 -2.24
Br -0.35 4.19 -1.84
H -3.07 -6.31 -1.78
N 1.88 -3.81 -0.46
C -2.21 -5.64 -1.76
H -0.37 5.30 3.28
O 0.14 3.69 1.27
N -0.01 -0.62 -0.24
C 0.84 0.45 -0.35
H 1.73 4.76 2.03
H 2.45 -1.82 -0.54
H -0.99 -0.43 -0.10
C 0.86 -4.65 -0.33
O 2.04 0.36 -0.52
C 0.79 2.91 -1.01
H 1.09 -5.71 -0.34
C 0.33 -1.97 -0.28
C -0.47 -4.24 -0.19
H 1.67 2.68 -1.59
O -1.97 -2.38 -0.01
S -1.80 -5.38 -0.02
C 1.61 -2.49 -0.44
C -0.15 5.79 2.34
H 1.89 2.61 0.87
H -0.91 1.82 -0.13
C 0.91 2.87 0.48
H -1.37 -6.12 -2.27
H -2.56 -3.13 0.13
H 1.01 5.42 0.55
H -1.08 5.96 1.80
C 0.78 4.94 1.51
C -0.73 -2.88 -0.15
C 0.16 1.78 -0.24
H 0.32 6.75 2.55

Vibrational wavenumbers, cm⁻¹: 12, 26, 39, 49, 51, 59, 102, 108, 119, 132, 163, 175, 178, 183, 210, 256, 259, 268, 295, 310, 343, 394, 397, 422, 526, 541, 560, 571, 572, 598, 617, 656, 683, 719, 764, 770, 800, 825, 854, 880, 906, 922, 925, 960, 978, 981, 987, 997, 1028, 1063, 1091, 1116, 1147, 1159, 1174, 1190, 1200, 1205, 1237, 1241, 1271, 1280, 1309, 1337, 1352, 1357, 1365, 1403, 1430, 1453, 1470, 1474, 1490, 1493, 1493, 1509, 1530, 1571, 1616, 1656, 1743, 3009, 3052, 3053, 3055, 3124, 3133, 3138, 3151, 3155, 3173, 3184, 3210, 3249, 3620, 3632
Zero-point energy: 691 kJ/mol
Entropy at 298.15 K (vibrations below 60 cm^-1 counted as 60): 624.9 J/(mol K)
Rotational constants (GHz): 0.582, 0.091, 0.089